**Conformers (calculated, gas phase, atoms numbered as in the SMILES, hydrogens last, ±0.004 eV)**

CS[C@H]1CN[C@H]2C[C@H](/C(=C/c3ncn[nH]3)C(F)(F)F)SC[C@@H]2C1:

conformer: shape | ΔE (eV)
1: C1-S2-C3-C4 156°; C7-C8-C9-C10 -31°; C9-C10-C11-N12 -172°; C8-C9-C16-F17 -124° | 0.000
2: C1-S2-C3-C4 163°; C7-C8-C9-C10 -122°; C9-C10-C11-N12 -39°; C8-C9-C16-F17 27° | 0.057
3: C1-S2-C3-C4 62°; C7-C8-C9-C10 -120°; C9-C10-C11-N12 -37°; C8-C9-C16-F17 26° | 0.067
4: C1-S2-C3-C4 69°; C7-C8-C9-C10 -62°; C9-C10-C11-N12 -172°; C8-C9-C16-F17 -177° | 0.078
5: C1-S2-C3-C4 -30°; C7-C8-C9-C10 125°; C9-C10-C11-N12 178°; C8-C9-C16-F17 -1° | 0.109

CS[C@H]1CN[C@H]2C[C@H](/C(=C\c3ncn[nH]3)C(F)(F)F)SC[C@@H]2C1:

1: C1-S2-C3-C4 74°; C7-C8-C9-C10 145°; C9-C10-C11-N12 0°; C8-C9-C16-F17 61°; S2 on C3 axial; C7 on C6 equatorial; C21 on C22 equatorial; N5 on C6 equatorial; C9 on C8 axial; C23 on C22 equatorial | 0.000
2: C1-S2-C3-C4 174°; C7-C8-C9-C10 141°; C9-C10-C11-N12 -143°; C8-C9-C16-F17 -59°; S2 on C3 axial; C7 on C6 equatorial; C21 on C22 equatorial; N5 on C6 equatorial; C9 on C8 axial; C23 on C22 equatorial | 0.039
3: C1-S2-C3-C4 157°; C7-C8-C9-C10 144°; C9-C10-C11-N12 -1°; C8-C9-C16-F17 61°; S2 on C3 axial; C7 on C6 equatorial; C21 on C22 equatorial; N5 on C6 equatorial; C9 on C8 axial; C23 on C22 equatorial | 0.046
4: C1-S2-C3-C4 74°; C7-C8-C9-C10 11°; C9-C10-C11-N12 -110°; C8-C9-C16-F17 -155°; S2 on C3 axial; C7 on C6 equatorial; C21 on C22 equatorial; N5 on C6 equatorial; C9 on C8 axial; C23 on C22 equatorial | 0.177
5: C1-S2-C3-C4 -32°; C7-C8-C9-C10 141°; C9-C10-C11-N12 -143°; C8-C9-C16-F17 -179°; S2 on C3 axial; C7 on C6 equatorial; C21 on C22 equatorial; N5 on C6 equatorial; C9 on C8 axial; C23 on C22 equatorial | 0.199

CS[C@H]1CN[C@H]2C[C@@H](/C(=C/c3ncn[nH]3)C(F)(F)F)SC[C@@H]2C1:

1: C1-S2-C3-C4 -180°; C7-C8-C9-C10 99°; C9-C10-C11-N12 -170°; C8-C9-C16-F17 -127°; S2 on C3 axial; C7 on C6 equatorial; C21 on C22 equatorial; N5 on C6 equatorial; C9 on C8 equatorial; C23 on C22 equatorial | 0.000
2: C1-S2-C3-C4 74°; C7-C8-C9-C10 -127°; C9-C10-C11-N12 -28°; C8-C9-C16-F17 22°; S2 on C3 axial; C7 on C6 equatorial; C21 on C22 equatorial; N5 on C6 equatorial; C9 on C8 equatorial; C23 on C22 equatorial | 0.179
3: C1-S2-C3-C4 177°; C7-C8-C9-C10 -132°; C9-C10-C11-N12 -48°; C8-C9-C16-F17 151°; S2 on C3 axial; C7 on C6 equatorial; C21 on C22 equatorial; N5 on C6 equatorial; C9 on C8 equatorial; C23 on C22 equatorial | 0.207
4: C1-S2-C3-C4 -93°; C7-C8-C9-C10 68°; C9-C10-C11-N12 170°; C8-C9-C16-F17 -65°; S2 on C3 axial; C7 on C6 equatorial; C21 on C22 equatorial; N5 on C6 equatorial; C9 on C8 equatorial; C23 on C22 equatorial | 0.207
5: C1-S2-C3-C4 -33°; C7-C8-C9-C10 -119°; C9-C10-C11-N12 -170°; C8-C9-C16-F17 -119°; S2 on C3 axial; C7 on C6 equatorial; C21 on C22 equatorial; N5 on C6 equatorial; C9 on C8 equatorial; C23 on C22 equatorial | 0.213

CS[C@H]1CN[C@H]2C[C@H](O)N[C@H](N)[C@H]21:

1: C1-S2-C3-C4 169°; C7-C8-O9-H25 -174°; N10-C11-N12-H28 166°; N5 on C6 axial; O9 on C8 equatorial; N12 on C11 equatorial; C3 on C13 equatorial | 0.000
2: C1-S2-C3-C4 66°; C7-C8-O9-H25 -174°; N10-C11-N12-H28 54°; N5 on C6 axial; O9 on C8 equatorial; N12 on C11 equatorial; C3 on C13 equatorial | 0.120
3: C1-S2-C3-C4 78°; C7-C8-O9-H25 -145°; N10-C11-N12-H28 173° | 0.136
4: C1-S2-C3-C4 68°; C7-C8-O9-H25 -106°; N10-C11-N12-H28 176° | 0.153
5: C1-S2-C3-C4 155°; C7-C8-O9-H25 -136°; N10-C11-N12-H28 172° | 0.162

CS[C@H]1CN[C@H]2C[C@@H](O)N[C@H](N)[C@@H]21:

1: C1-S2-C3-C4 -64°; C7-C8-O9-H25 69°; N10-C11-N12-H28 -50°; N5 on C6 equatorial; O9 on C8 equatorial; N12 on C11 axial; C3 on C13 equatorial | 0.000
2: C1-S2-C3-C4 157°; C7-C8-O9-H25 68°; N10-C11-N12-H28 62°; N5 on C6 equatorial; O9 on C8 equatorial; N12 on C11 axial; C3 on C13 equatorial | 0.015
3: C1-S2-C3-C4 68°; C7-C8-O9-H25 69°; N10-C11-N12-H28 -49°; N5 on C6 equatorial; O9 on C8 equatorial; N12 on C11 axial; C3 on C13 equatorial | 0.016
4: C1-S2-C3-C4 73°; C7-C8-O9-H25 175°; N10-C11-N12-H28 -62°; N5 on C6 equatorial; O9 on C8 equatorial; N12 on C11 axial; C3 on C13 equatorial | 0.031
5: C1-S2-C3-C4 -60°; C7-C8-O9-H25 174°; N10-C11-N12-H28 57°; N5 on C6 equatorial; O9 on C8 equatorial; N12 on C11 axial; C3 on C13 equatorial | 0.045

CS[C@H]1CN[C@H]2C[C@@H](O)N[C@@H](N)[C@@H]21:

1: C1-S2-C3-C4 -71°; C7-C8-O9-H25 174°; N10-C11-N12-H28 -65°; N5 on C6 equatorial; O9 on C8 equatorial; N12 on C11 equatorial; C3 on C13 equatorial | 0.000
2: C1-S2-C3-C4 66°; C7-C8-O9-H25 71°; N10-C11-N12-H28 61°; N5 on C6 equatorial; O9 on C8 equatorial; N12 on C11 equatorial; C3 on C13 equatorial | 0.010
3: C1-S2-C3-C4 68°; C7-C8-O9-H25 174°; N10-C11-N12-H28 -69°; N5 on C6 equatorial; O9 on C8 equatorial; N12 on C11 equatorial; C3 on C13 equatorial | 0.016
4: C1-S2-C3-C4 -66°; C7-C8-O9-H25 70°; N10-C11-N12-H28 58°; N5 on C6 equatorial; O9 on C8 equatorial; N12 on C11 equatorial; C3 on C13 equatorial | 0.028
5: C1-S2-C3-C4 146°; C7-C8-O9-H25 175°; N10-C11-N12-H28 78°; N5 on C6 equatorial; O9 on C8 equatorial; N12 on C11 equatorial; C3 on C13 equatorial | 0.067